**Calculated conformers of C=C(/C=C\C(N)=O)c1ccncc1 (isolated molecules, atoms numbered as in the SMILES, hydrogens last, machine-learned potential, ±0.1 kcal/mol)**

conformer: shape, energy above the lowest (kcal/mol)
- 1: C1-C2-C3-C4 -157°; C3-C4-C5-N6 57°; C4-C5-N6-H18 -172°; C1-C2-C8-C9 -136°, 0.00
- 2: C1-C2-C3-C4 46°; C3-C4-C5-N6 61°; C4-C5-N6-H18 -16°; C1-C2-C8-C9 -151°, 0.38
- 3: C1-C2-C3-C4 50°; C3-C4-C5-N6 36°; C4-C5-N6-H18 -19°; C1-C2-C8-C9 29°, 0.45